## Conformers (calculated, gas phase, atoms numbered as in the SMILES, hydrogens last, machine-learned potential, ±0.1 kcal/mol)

### NC(=O)c1cccc(CCO)n1

conformer	shape	energy above the lowest (kcal/mol)
1	H13-N1-C2-O3 -2°; N1-C2-C4-C5 -176°; C7-C8-C9-C10 169°; C8-C9-C10-O11 68°; C9-C10-O11-H22 -58°; hydrogen bond O11-H···N12 2.11 Å	0.00
2	H13-N1-C2-O3 179°; N1-C2-C4-C5 180°; C7-C8-C9-C10 100°; C8-C9-C10-O11 -66°; C9-C10-O11-H22 171°	1.11

### CN(C)C[P@H]c1ccc(C#N)cc1

conformer	shape	energy above the lowest (kcal/mol)
1	C1-N2-C4-P5 162°; N2-C4-P5-C6 -83°; C4-P5-C6-C7 -109°	0.00
2	C1-N2-C4-P5 -76°; N2-C4-P5-C6 -81°; C4-P5-C6-C7 76°	0.05
3	C1-N2-C4-P5 65°; N2-C4-P5-C6 -175°; C4-P5-C6-C7 -94°	1.10
4	C1-N2-C4-P5 60°; N2-C4-P5-C6 -97°; C4-P5-C6-C7 -63°	1.20
5	C1-N2-C4-P5 69°; N2-C4-P5-C6 74°; C4-P5-C6-C7 -122°	1.60

### Cc1ccc(CC(=S)C=O)cc1

conformer	shape	energy above the lowest (kcal/mol)
1	C4-C5-C6-C7 -97°; C5-C6-C7-S8 -99°; C6-C7-C9-O10 9°	0.00
2	C4-C5-C6-C7 94°; C5-C6-C7-S8 97°; C6-C7-C9-O10 -9°	0.01
3	C4-C5-C6-C7 -99°; C5-C6-C7-S8 -98°; C6-C7-C9-O10 9°	0.02

### C#CN1C[C@H]1C(C)C

conformer	shape	energy above the lowest (kcal/mol)
1	C4-C5-C6-C7 148°	0.00
2	C4-C5-C6-C7 -85°	0.88
3	C4-C5-C6-C7 -96°	0.94
4	C4-C5-C6-C7 2°	3.32
5	C4-C5-C6-C7 141°	3.86

### CCC=C=CCCC(C)=O

conformer	shape	energy above the lowest (kcal/mol)
1	C1-C2-C3-C4 -8°; C4-C5-C6-C7 -7°; C5-C6-C7-C8 72°; C6-C7-C8-C9 -155°	0.00
2	C1-C2-C3-C4 127°; C4-C5-C6-C7 -8°; C5-C6-C7-C8 71°; C6-C7-C8-C9 -166°	0.71
3	C1-C2-C3-C4 1°; C4-C5-C6-C7 1°; C5-C6-C7-C8 -180°; C6-C7-C8-C9 -177°	1.26
4	C1-C2-C3-C4 119°; C4-C5-C6-C7 -111°; C5-C6-C7-C8 60°; C6-C7-C8-C9 53°	2.18
5	C1-C2-C3-C4 -116°; C4-C5-C6-C7 -116°; C5-C6-C7-C8 60°; C6-C7-C8-C9 50°	2.57

### C=C[C@H](O)N(N)[C@]1(C(=O)O)CO[C@H](S(=O)(=O)CCC(=O)OC)C1

conformer	shape	energy above the lowest (kcal/mol)
1	C1-C2-C3-O4 2°; C2-C3-O4-H28 77°; C2-C3-N5-N6 75°; C3-N5-N6-H29 45°; C3-N5-C7-C8 171°; hydrogen bond O4-H···O20 1.81 Å	0.00
2	C1-C2-C3-O4 -128°; C2-C3-O4-H28 177°; C2-C3-N5-N6 75°; C3-N5-N6-H29 -88°; C3-N5-C7-C8 -74°; hydrogen bond O4-H···O9 1.88 Å; hydrogen bond N6-H···O4 2.24 Å	2.00
3	C1-C2-C3-O4 6°; C2-C3-O4-H28 70°; C2-C3-N5-N6 68°; C3-N5-N6-H29 -74°; C3-N5-C7-C8 -58°	2.01
4	C1-C2-C3-O4 -5°; C2-C3-O4-H28 -70°; C2-C3-N5-N6 51°; C3-N5-N6-H29 -69°; C3-N5-C7-C8 -69°; hydrogen bond N6-H···O9 2.28 Å	3.23
5	C1-C2-C3-O4 -4°; C2-C3-O4-H28 164°; C2-C3-N5-N6 -173°; C3-N5-N6-H29 142°; C3-N5-C7-C8 52°	4.85